## Computed reaction enthalpies from bond strengths (gas phase, 298.15 K, bond dissociation enthalpies in kcal/mol, from a machine-learned potential, ±0.5 kcal/mol)

O=C(O)COC(=O)CBr + hydrogen bromide (Br) → bromine (BrBr) + CC(=O)OCC(=O)O
Broken: Br-C in O=C(O)COC(=O)CBr 62.8, Br-H in hydrogen bromide (Br) 87.2
Formed: Br-Br in bromine (BrBr) 46.0, C-H in CC(=O)OCC(=O)O 98.8
ΔH = 150.0 - 144.8 = 5.2 kcal/mol

CC(=O)CCC(CN)C(N)=O + ammonia (N) → CC(=O)CCC(N)C(N)=O + methylamine (CN)
Broken: C-C in CC(=O)CCC(CN)C(N)=O 78.8, N-H in ammonia (N) 107.2
Formed: C-N in CC(=O)CCC(N)C(N)=O 83.2, C-H in methylamine (CN) 92.7
ΔH = 186.0 - 175.9 = 10.1 kcal/mol